Computed proton affinities (isolated molecules, 298.15 K, ±0.7 kcal/mol)

C=CC=C(C(=O)C(F)(F)F)C1CCC1:

ion formed	atom	proton affinity (kcal/mol)
C=CC=C(C(=[OH+])C(F)(F)F)C1CCC1	O	198.2

OCCc1cc(CCc2ccnc(Sc3cccnc3)n2)ncn1:

ion formed	atom	proton affinity (kcal/mol)
OCCc1cc(CCc2ccnc(Sc3ccc[nH+]c3)n2)ncn1	N	238.0
OCCc1cc(CCc2ccnc(Sc3cccnc3)n2)[nH+]cn1	N	231.9
OCCc1cc(CCc2ccnc(Sc3cccnc3)n2)nc[nH+]1	N	231.3
OCCc1cc(CCc2ccnc(Sc3cccnc3)[nH+]2)ncn1	N	230.8
OCCc1cc(CCc2cc[nH+]c(Sc3cccnc3)n2)ncn1	N	222.2
OCCc1cc(CCc2ccnc([SH+]c3cccnc3)n2)ncn1	S	197.1